Deprotonation enthalpies, computed (gas phase, 298.15 K, ±0.02 eV)

CC(=O)C=C(O)CC(=O)O:

ion formed: atom; deprotonation enthalpy (eV)
CC(=O)C=C([O-])CC(=O)O: O; 14.035
CC(=O)C=C(O)[CH-]C(=O)O: C; 14.385

CC(=O)C=C(O)CN:

CC(=O)C=C([O-])CN: O; 14.755

CC(=O)C=C(O)F:

CC(=O)C=C([O-])F: O; 14.142

CC(=O)C=C(O)O:

CC(=O)C=C([O-])O: O; 14.036

CC(=O)C=C(O)OC(F)(F)F:

CC(=O)C=C([O-])OC(F)(F)F: O; 13.892